Conformers (computed, gas phase, atoms numbered as in the SMILES, hydrogens last, machine-learned potential, ±0.4 kJ/mol)

CO/C=C\C#N:

conformer,shape,relative energy (kJ/mol)
1,C1-O2-C3-C4 0°,0.0
2,C1-O2-C3-C4 -175°,3.7

COCc1nnc(C#N)c(O)c1C:

conformer,shape,relative energy (kJ/mol)
1,C1-O2-C3-C4 -70°; O2-C3-C4-N5 122°; C7-C10-O11-H19 1°,0.0
2,C1-O2-C3-C4 -178°; O2-C3-C4-N5 122°; C7-C10-O11-H19 0°,1.8
3,C1-O2-C3-C4 -70°; O2-C3-C4-N5 120°; C7-C10-O11-H19 -179°,11.5
4,C1-O2-C3-C4 -79°; O2-C3-C4-N5 8°; C7-C10-O11-H19 0°,13.4
5,C1-O2-C3-C4 177°; O2-C3-C4-N5 -122°; C7-C10-O11-H19 178°,14.2